Deprotonation enthalpies, calculated (gas phase, 298.15 K, ±2 kJ/mol)

O=C1CC(O)CN1CO

ion formed: atom | deprotonation enthalpy (kJ/mol)
O=C1CC(O)CN1C[O-]: O | 1470
O=C1[CH-]C(O)CN1CO: C | 1497
O=C1CC([O-])CN1CO: O | 1507

OC(c1cccc(F)c1)C12CCCNC1CCC2

[O-]C(c1cccc(F)c1)C12CCCNC1CCC2: O | 1502